A relaxed molecule: calculated positions (Å); atoms in the order of the SMILES, hydrogens last

# COc1ccc(N(C)C)s1

Bonds of each atom but hydrogen, with their lengths:
C1: O2 1.417, H11 1.091, H12 1.092, H13 1.085
O2: C1 1.417, C3 1.351
C3: O2 1.351, C4 1.359, S10 1.733
C4: C3 1.359, C5 1.436, H14 1.078
C5: C4 1.436, C6 1.364, H15 1.077
C6: C5 1.364, N7 1.396, S10 1.747
N7: C6 1.396, C8 1.448, C9 1.455
C8: N7 1.448, H16 1.087, H17 1.088, H18 1.099
C9: N7 1.455, H19 1.088, H20 1.088, H21 1.097
S10: C3 1.733, C6 1.747

Aromatic bonds: C3:C4, C3:S10, C4:C5, C5:C6, C6:S10

atom	x (Å)	y (Å)	z (Å)
C1	3.962	-0.397	-0.926
O2	3.139	-0.453	0.226
C3	1.819	-0.338	-0.038
C4	1.150	-0.163	-1.208
C5	-0.267	-0.050	-1.003
C6	-0.633	-0.153	0.307
N7	-1.910	-0.191	0.869
C8	-2.970	0.005	-0.098
C9	-2.085	0.630	2.057
S10	0.761	-0.388	1.334
H11	3.721	-1.212	-1.610
H12	3.838	0.559	-1.440
H13	4.983	-0.498	-0.574
H14	1.623	-0.096	-2.174
H15	-0.968	0.096	-1.807
H16	-2.898	-0.748	-0.879
H17	-3.926	-0.110	0.408
H18	-2.936	1.000	-0.563
H19	-3.062	0.422	2.487
H20	-1.328	0.382	2.798
H21	-2.014	1.702	1.834